## Electron affinities of radicals (calculated, gas phase, 298.15 K, machine-learned potential, ±0.02 eV)

radical: anion | electron affinity (eV)
COC(=O)[C](C)O: COC(=O)[C-](C)O | 1.039
COC(=O)C(C)[O]: COC(=O)C(C)[O-] | 2.394
[C]#CC(N)C(=O)NCC: [C-]#CC(N)C(=O)NCC | 3.574
C#C[C](N)C(=O)NCC: C#C[C-](N)C(=O)NCC | 1.274
C#CC([NH])C(=O)NCC: C#CC([NH-])C(=O)NCC | 1.837
C#CC(N)C(=O)[N]CC: C#CC(N)C(=O)[N-]CC | 2.980
[NH]Cc1ccc(F)o1: [NH-]Cc1ccc(F)o1 | 1.071